Calculated conformers of NC(=O)c1cccc(S(N)(=O)=O)c1 (isolated molecules, atoms numbered as in the SMILES, hydrogens last, machine-learned potential, ±0.1 kcal/mol):

{"conformer": "1", "shape": "H14-N1-C2-O3 -161°; N1-C2-C4-C5 -160°; C7-C8-S9-N10 -90°; C8-S9-N10-H19 -67°", "delta_e_kcal_per_mol": 0.00}
{"conformer": "2", "shape": "H14-N1-C2-O3 9°; N1-C2-C4-C5 160°; C7-C8-S9-N10 92°; C8-S9-N10-H19 -115°", "delta_e_kcal_per_mol": 0.02}
{"conformer": "3", "shape": "H14-N1-C2-O3 -10°; N1-C2-C4-C5 22°; C7-C8-S9-N10 106°; C8-S9-N10-H19 -112°", "delta_e_kcal_per_mol": 0.88}
{"conformer": "4", "shape": "H14-N1-C2-O3 -160°; N1-C2-C4-C5 20°; C7-C8-S9-N10 -97°; C8-S9-N10-H19 116°", "delta_e_kcal_per_mol": 1.15}